**Conformers, computed (gas phase, atoms numbered as in the SMILES, hydrogens last, ±0.1 kcal/mol)**

**c1[nH]nc2c1C[C@H]1SCCC[C@H]21**

conformer: shape | ΔE (kcal/mol)
1: C6 on C7 equatorial; C4 on C12 equatorial | 0.00
2: differs in other angles | 4.03

**c1[nH]nc2c1C[C@H]1SCCC[C@@H]21**

1: C6 on C7 axial; C4 on C12 equatorial | 0.00
2: C6 on C7 equatorial; C4 on C12 axial | 0.56
3: differs in other angles | 2.63

**c1[nH]nc2c1CS[C@H]1CCCC[C@@H]21**

1: S7 on C8 equatorial; C4 on C13 axial | 0.00
2: differs in other angles | 5.05
3: differs in other angles | 6.55
4: differs in other angles | 6.65

**c1[nH]nc2c1N[C@H]1CCC[C@H]1[C@H](SC1CCCC1)C2**

1: C11-C12-S13-C14 171°; C12-S13-C14-C15 -172° | 0.00
2: C11-C12-S13-C14 141°; C12-S13-C14-C15 -69° | 1.01
3: C11-C12-S13-C14 100°; C12-S13-C14-C15 -171° | 1.45
4: C11-C12-S13-C14 -72°; C12-S13-C14-C15 157° | 1.58
5: C11-C12-S13-C14 -52°; C12-S13-C14-C15 179° | 1.59